Proton affinities, calculated (isolated molecules, 298.15 K, machine-learned potential, ±0.5 kcal/mol)

O=C1NCC1C1CC1

ion formed: atom | proton affinity (kcal/mol)
[OH+]=C1NCC1C1CC1: O | 209.3

CC#CC1=CC(NC(C)=O)C1

CC#CC1=CC(NC(C)=[OH+])C1: O | 219.5

C#CCC(O)CC1CC1

C#CCC([OH2+])CC1CC1: O | 198.9

CCC=COCc1ccc(C)cc1

CCC=C[OH+]Cc1ccc(C)cc1: O | 198.4

COc1ccon1

COc1cco[nH+]1: N | 207.9
C[OH+]c1ccon1: O | 172.1

CSc1cc2ccc(Br)cc2o1

C[SH+]c1cc2ccc(Br)cc2o1: S | 190.7

O=C(O)Cc1cccc(C(F)(F)F)c1

OC(=[OH+])Cc1cccc(C(F)(F)F)c1: O | 193.3

FC(F)(F)c1c[nH]c(C2CC2)n1

FC(F)(F)c1c[nH]c(C2CC2)[nH+]1: N | 220.9

CCC1CCOCC1

CCC1CC[OH+]CC1: O | 198.9

CNc1n[nH]cc1O

CNc1[nH+][nH]cc1O: N | 225.1
C[NH2+]c1n[nH]cc1O: N | 220.3

OCCCCCOc1ccccc1

OCCCCC[OH+]c1ccccc1: O | 212.8